A distorted molecule, calculated positions (Å), relaxed positions (Å), forces (eV/Å, ±0.009) and work on the way back, half of force times distance (eV). Atoms in the order of the SMILES, hydrogens last

# O=[N+]([O-])c1ccc(CC=C=CF)cc1

22
positions, relaxed positions, forces, work
O 0.321 -4.234 0.622 0.396 -4.281 0.632 -0.594 -0.194 0.560 -0.015
N 0.353 -3.517 -0.367 0.478 -3.574 -0.362 3.647 -5.520 -1.166 0.382
O 0.919 -4.130 -1.470 0.934 -3.933 -1.438 -2.500 3.924 2.785 0.412
C -0.024 -2.191 -0.089 -0.006 -2.192 -0.256 1.115 1.795 -8.634 0.730
C 0.115 -1.325 -1.417 0.079 -1.366 -1.366 0.404 -1.143 0.970 0.041
C -0.313 0.006 -1.244 -0.388 -0.065 -1.257 -0.193 -6.778 3.153 0.227
C -1.061 0.281 -0.081 -0.932 0.404 -0.060 1.381 5.222 -2.176 0.387
C -1.402 1.841 -0.026 -1.391 1.827 0.056 1.712 -3.809 7.839 0.357
C -0.080 2.803 0.271 -0.269 2.794 0.354 -26.175 8.120 -1.191 2.388
C 0.883 2.304 0.301 0.993 2.459 0.437 18.731 -8.011 0.469 0.441
C 2.085 2.130 0.537 2.239 2.089 0.538 7.162 -1.979 -1.926 0.591
F 3.062 2.031 -0.534 3.060 2.070 -0.531 -1.788 0.387 1.469 0.012
C -1.088 -0.458 1.005 -0.995 -0.454 1.037 1.014 -3.958 1.501 0.063
C -0.581 -1.823 1.052 -0.534 -1.761 0.949 -1.180 5.779 -4.089 0.362
H 0.586 -1.805 -2.506 0.499 -1.746 -2.284 -1.444 1.342 3.776 0.522
H -0.470 0.534 -2.039 -0.326 0.597 -2.110 -0.192 3.614 -4.489 0.259
H -2.071 1.858 0.992 -2.144 1.917 0.840 0.924 0.927 -2.992 0.221
H -1.683 2.107 -0.921 -1.873 2.142 -0.873 -2.644 1.786 -4.301 0.179
H -0.633 3.706 0.449 -0.551 3.832 0.490 1.181 0.979 -0.009 0.110
H 2.607 1.843 1.397 2.725 1.777 1.448 0.185 -0.225 1.239 0.050
H -1.384 -0.061 1.901 -1.411 -0.097 1.970 -1.080 0.969 1.979 0.065
H -0.337 -2.365 1.806 -0.581 -2.438 1.786 0.335 -3.231 5.236 0.025

Sum of the work: 7.811 eV. Energy above the relaxed shape: 8.147 eV